Distorted molecules: calculated forces (kJ/mol/nm, ±9) and positions (nm); atoms in the order of the SMILES, hydrogens last

CS(=O)(=O)C(=O)CC(=O)S:

Energy above the relaxed shape: 28.0 kJ/mol

C1: force (2569, -489, 856); at (0.2099, 0.1476, -0.0415)
S2: force (2161, -2518, 1557); at (0.1273, -0.0017, -0.0653)
O3: force (-1193, 1801, 21); at (0.2214, -0.1150, -0.0656)
O4: force (-1535, 263, -1747); at (0.0328, 0.0093, -0.1680)
C5: force (-425, 232, 1419); at (0.0343, -0.0202, 0.0895)
O6: force (-145, -546, -1162); at (0.0657, 0.0382, 0.1912)
C7: force (1263, -56, 453); at (-0.0873, -0.1127, 0.0771)
C8: force (-806, -1608, -229); at (-0.2006, -0.0347, 0.0190)
O9: force (2, 2201, 266); at (-0.2174, 0.0805, 0.0354)
S10: force (-322, -62, -275); at (-0.3186, -0.1378, -0.0642)
H11: force (-433, 453, 158); at (0.1415, 0.2288, -0.0327)
H12: force (-347, 48, 398); at (0.2751, 0.1579, -0.1303)
H13: force (-1126, 488, -1333); at (0.2773, 0.1320, 0.0506)
H14: force (-37, -185, -71); at (-0.0617, -0.1971, 0.0139)
H15: force (35, 205, -417); at (-0.1135, -0.1486, 0.1781)
H16: force (338, -226, 105); at (-0.4081, -0.0387, -0.0862)

CC(=O)C/C=C\c1cccc(CF)c1:

Energy above the relaxed shape: 59.7 kJ/mol

C1: force (886, 181, -349); at (0.3936, 0.0964, -0.0332)
C2: force (-775, 303, 1224); at (0.2719, 0.0268, 0.0144)
O3: force (114, -401, -313); at (0.2550, -0.0925, 0.0081)
C4: force (-450, -442, -666); at (0.1670, 0.1162, 0.0838)
C5: force (-1836, -1079, 541); at (0.0977, 0.1982, -0.0230)
C6: force (734, -438, 715); at (-0.0279, 0.1766, -0.0715)
C7: force (-267, 1635, -671); at (-0.1206, 0.0647, -0.0389)
C8: force (-37, 2703, -507); at (-0.2576, 0.0881, -0.0382)
C9: force (-1024, 1248, 96); at (-0.3494, -0.0104, -0.0126)
C10: force (2604, -4331, 879); at (-0.3079, -0.1342, 0.0163)
C11: force (-3717, 2473, -820); at (-0.1630, -0.1681, 0.0158)
C12: force (1523, 812, -458); at (-0.1166, -0.3055, 0.0398)
F13: force (-1304, -1155, 130); at (-0.2173, -0.3921, 0.0510)
C14: force (1501, -2493, 852); at (-0.0788, -0.0632, -0.0194)
H15: force (-222, -15, -328); at (0.4510, 0.1288, 0.0553)
H16: force (53, -110, 187); at (0.3682, 0.1849, -0.0925)
H17: force (-200, 118, 146); at (0.4569, 0.0298, -0.0928)
H18: force (240, 127, 38); at (0.2141, 0.1830, 0.1551)
H19: force (441, 183, -323); at (0.0940, 0.0535, 0.1380)
H20: force (669, 994, -465); at (0.1447, 0.2871, -0.0526)
H21: force (-69, 183, -211); at (-0.0685, 0.2513, -0.1374)
H22: force (482, -1372, 229); at (-0.2944, 0.1937, -0.0579)
H23: force (-113, -122, -123); at (-0.4539, 0.0163, -0.0086)
H24: force (372, 1160, -258); at (-0.3742, -0.2213, 0.0397)
H25: force (397, -263, 426); at (-0.0595, -0.3058, 0.1310)
H26: force (44, -190, 147); at (-0.0521, -0.3345, -0.0437)
H27: force (-48, 294, -117); at (0.0267, -0.0898, -0.0248)

CS(=O)(=O)CSSCc1ccncc1:

Energy above the relaxed shape: 492.8 kJ/mol

C1: force (-14741, -1760, -955); at (0.2077, 0.1401, -0.1398)
S2: force (8607, 1792, 7723); at (0.1853, -0.0190, -0.2132)
O3: force (-11982, -2500, -690); at (0.0611, -0.0586, -0.2196)
O4: force (3940, 0, -4798); at (0.2652, -0.0430, -0.3200)
C5: force (-1397, -2179, -682); at (0.2543, -0.1187, -0.0749)
S6: force (-1209, -530, -328); at (0.1719, -0.1106, 0.0880)
S7: force (2034, -216, 499); at (0.0145, -0.2533, 0.0849)
C8: force (-324, 2777, -2582); at (-0.1241, -0.1737, 0.0176)
C9: force (-1183, -17, -1971); at (-0.1512, -0.0357, 0.0815)
C10: force (1902, -2693, 1482); at (-0.1597, 0.0835, -0.0013)
C11: force (-1218, -1353, 444); at (-0.1690, 0.2007, 0.0675)
N12: force (578, -3027, 4981); at (-0.2069, 0.2208, 0.1907)
C13: force (-2786, -946, -1628); at (-0.2049, 0.1048, 0.2754)
C14: force (899, 1846, 2564); at (-0.1938, -0.0298, 0.2136)
H15: force (34, 713, 755); at (0.1677, 0.1932, -0.2289)
H16: force (11170, 2299, 1596); at (0.2950, 0.1571, -0.1345)
H17: force (3082, -322, -2786); at (0.1208, 0.1518, -0.0427)
H18: force (417, -90, -728); at (0.3560, -0.0988, -0.0433)
H19: force (987, 1779, 912); at (0.2323, -0.2264, -0.1176)
H20: force (450, 361, 1764); at (-0.1236, -0.1702, -0.0981)
H21: force (-1227, -1409, 823); at (-0.2095, -0.2312, 0.0338)
H22: force (-232, -8, 71); at (-0.1281, 0.0791, -0.1049)
H23: force (350, 3369, -2718); at (-0.1692, 0.2902, 0.0250)
H24: force (1601, 738, -2328); at (-0.2585, 0.1027, 0.3822)
H25: force (249, 1376, -1422); at (-0.2016, -0.1203, 0.2846)

O=CN[C@@H](C(=O)O)c1ccccc1:

Energy above the relaxed shape: 267.4 kJ/mol

O1: force (1379, -668, -150); at (0.0667, 0.3035, 0.0334)
C2: force (-2576, 67, -510); at (0.1667, 0.2415, -0.0046)
N3: force (-1854, 1588, 944); at (0.1560, 0.1253, -0.0760)
C4: force (-1813, 2611, 4555); at (0.0265, 0.0701, -0.1122)
C5: force (-4752, -1894, -2679); at (0.0405, -0.0110, -0.2257)
O6: force (4850, -1175, -1318); at (0.1374, -0.0510, -0.2738)
O7: force (-928, 3742, 4783); at (-0.0794, -0.0501, -0.2874)
C8: force (2442, -2711, -3014); at (-0.0261, -0.0088, 0.0157)
C9: force (-7321, 3831, 7568); at (0.0292, -0.1401, 0.0296)
C10: force (718, 638, -1192); at (-0.0263, -0.2141, 0.1428)
C11: force (1845, 6201, -5369); at (-0.1217, -0.1627, 0.2299)
C12: force (1442, -4311, 52); at (-0.1721, -0.0239, 0.2093)
C13: force (-2504, 5969, 23); at (-0.1236, 0.0357, 0.0974)
H14: force (742, 127, 218); at (0.2670, 0.2766, 0.0087)
H15: force (2047, -968, -1082); at (0.2323, 0.0884, -0.1207)
H16: force (1171, -519, -49); at (-0.0534, 0.1489, -0.1278)
H17: force (1286, -2637, -3269); at (-0.0604, -0.1046, -0.3554)
H18: force (5002, -3148, -4930); at (0.0877, -0.1792, -0.0318)
H19: force (88, -204, -43); at (0.0071, -0.3151, 0.1595)
H20: force (-2403, -3741, 4942); at (-0.1608, -0.2125, 0.3005)
H21: force (-207, 328, 186); at (-0.2496, 0.0147, 0.2715)
H22: force (1345, -3125, 334); at (-0.1686, 0.1512, 0.0766)

C=CCC(O)(O)Cc1ccc(OC)cc1:

Energy above the relaxed shape: 1129.7 kJ/mol

C1: force (381, -5607, 632); at (-0.2905, 0.1879, -0.3920)
C2: force (-1735, 2701, -1349); at (-0.2046, 0.0807, -0.3613)
C3: force (-470, 6964, 3292); at (-0.0744, 0.0933, -0.3040)
C4: force (-1038, -4951, -3245); at (-0.0661, 0.0732, -0.1519)
O5: force (368, 653, 1618); at (-0.0925, -0.0795, -0.1608)
O6: force (526, 1507, 3456); at (-0.1670, 0.1297, -0.0901)
C7: force (98, 6275, -7496); at (0.0666, 0.0904, -0.0866)
C8: force (2484, -9086, 10605); at (0.0768, 0.0442, 0.0343)
C9: force (-2132, 4510, 5037); at (0.1399, -0.0938, 0.0532)
C10: force (-636, 864, -8241); at (0.1597, -0.1494, 0.2023)
C11: force (-456, 2777, -8540); at (0.0981, -0.0863, 0.3009)
O12: force (1916, -4561, 10456); at (0.1199, -0.1139, 0.4142)
C13: force (-16697, 3170, 10104); at (0.1885, -0.2502, 0.4298)
C14: force (1149, -9995, 27843); at (0.0336, 0.0379, 0.2655)
C15: force (-3729, 16193, -27394); at (0.0250, 0.0851, 0.1675)
H16: force (734, 625, -202); at (-0.3938, 0.1593, -0.4189)
H17: force (479, 2270, 444); at (-0.2595, 0.2839, -0.3762)
H18: force (-1701, -2132, -611); at (-0.2166, -0.0175, -0.3884)
H19: force (2955, -2138, -2178); at (0.0103, 0.0628, -0.3455)
H20: force (373, -1112, -117); at (-0.0619, 0.2088, -0.3054)
H21: force (-24, 458, -981); at (-0.0858, -0.1157, -0.0689)
H22: force (-1471, -79, -1433); at (-0.2435, 0.1380, -0.1414)
H23: force (-166, -1679, 236); at (0.0843, 0.2068, -0.0938)
H24: force (-315, 52, -476); at (0.1456, 0.0460, -0.1469)
H25: force (1002, -1075, -1874); at (0.1965, -0.1387, -0.0193)
H26: force (467, -868, 1155); at (0.2152, -0.2375, 0.1852)
H27: force (601, 361, -2359); at (0.1753, -0.2665, 0.5466)
H28: force (17150, 647, -4992); at (0.2687, -0.2507, 0.4066)
H29: force (-2146, -2055, -1808); at (0.1367, -0.3251, 0.3876)
H30: force (509, -1529, -2269); at (0.0007, 0.0976, 0.3668)
H31: force (1524, -3164, 687); at (-0.0317, 0.2018, 0.1512)

C#CC[C@@H](C#N)Cc1ccc(C)cc1:

Energy above the relaxed shape: 545.6 kJ/mol

C1: force (11458, -2895, -13833); at (-0.0779, -0.1482, 0.4002)
C2: force (-3639, 1383, 5927); at (-0.0100, -0.1667, 0.2838)
C3: force (2849, -1404, 6088); at (0.0797, -0.1788, 0.1570)
C4: force (-112, -1039, -328); at (0.1845, -0.0664, 0.1514)
C5: force (3633, -1726, -3328); at (0.2787, -0.0889, 0.0421)
N6: force (-3340, 1174, 3164); at (0.3624, -0.1160, -0.0407)
C7: force (-4987, 855, 695); at (0.1256, 0.0664, 0.1378)
C8: force (628, -1311, 9699); at (0.0292, 0.0774, 0.0084)
C9: force (-2640, -977, 3178); at (-0.1024, 0.0520, 0.0233)
C10: force (-3347, -555, 3367); at (-0.1823, 0.0531, -0.0877)
C11: force (-890, 852, -3449); at (-0.1341, 0.0915, -0.2068)
C12: force (910, -8931, -2733); at (-0.2193, 0.1071, -0.3272)
C13: force (2800, -966, 1705); at (-0.0034, 0.1173, -0.2247)
C14: force (7196, 3617, -10842); at (0.0754, 0.0979, -0.1043)
H15: force (-6778, 1616, 5795); at (-0.1479, -0.1308, 0.4563)
H16: force (-1158, 1116, -704); at (0.1411, -0.2746, 0.1766)
H17: force (-2197, -324, -3170); at (0.0251, -0.1830, 0.0740)
H18: force (368, -487, 682); at (0.2430, -0.0616, 0.2408)
H19: force (1750, -80, -2437); at (0.0550, 0.0816, 0.2377)
H20: force (906, 1632, -152); at (0.2047, 0.1339, 0.1381)
H21: force (566, 413, -2579); at (-0.1419, 0.0294, 0.1332)
H22: force (1417, 226, -925); at (-0.2922, 0.0338, -0.0648)
H23: force (-2176, 4405, -717); at (-0.2634, 0.1915, -0.3480)
H24: force (1851, 2680, 340); at (-0.3042, 0.0132, -0.3311)
H25: force (-1436, 1371, 2770); at (-0.1562, 0.0691, -0.4311)
H26: force (-494, 185, 911); at (0.0449, 0.1303, -0.3237)
H27: force (-3133, -832, 872); at (0.1964, 0.1222, -0.1252)